## Isomers (calculated, isolated molecules, 298.15 K)

### C4H8BFN2O4 (±0.2 kcal/mol)

isomer,relative enthalpy (kcal/mol)
CC(=O)[C@]1(NN)O[C@]1(F)B(O)O,0.0
CC(=O)[C@]1(NN)O[C@@]1(F)B(O)O,0.7

### C7H10O6S (±0.2 kcal/mol)

isomer,relative enthalpy (kcal/mol)
CS(=O)(=O)[C@H]1COC(=O)[C@@H]1CC(=O)O,0.0
CS(=O)(=O)[C@H]1COC(=O)[C@H]1CC(=O)O,1.5

### C7H10O2S (±0.2 kcal/mol)

isomer,relative enthalpy (kcal/mol)
C=CC(=O)/C=C/[C@H](O)SC,0.0
C=CC(=O)/C=C\[C@H](O)SC,0.7

### C17H25NO2S (±0.3 kcal/mol)

isomer,relative enthalpy (kcal/mol)
Cc1cccc(O)c1[C@H](O)[C@@]1(CN)CC[C@H]2CSC[C@H]2C1,0.0
Cc1cccc(O)c1[C@H](O)[C@]1(CN)CC[C@@H]2CSC[C@H]2C1,0.7
Cc1cccc(O)c1[C@H](O)[C@]1(CN)CC[C@H]2CSC[C@H]2C1,2.6
Cc1cccc(O)c1[C@H](O)[C@]1(CN)CC[C@@H]2CSC[C@@H]2C1,3.1

### C9H16O3 (±0.2 kcal/mol)

isomer,relative enthalpy (kcal/mol)
COC(=O)[C@H]1C[C@H](C(C)C)CO1,0.0
COC(=O)[C@H]1C[C@@H](C(C)C)CO1,0.3

### C10H11FO (±0.2 kcal/mol)

isomer,relative enthalpy (kcal/mol)
C/C=C/OCc1ccc(F)cc1,0.0
C/C=C\OCc1ccc(F)cc1,0.3

### C9H15N (±0.2 kcal/mol)

isomer,relative enthalpy (kcal/mol)
C#C[C@@H]1CC[C@@H](CN)CC1,0.0
C#C[C@@H]1CC[C@H](CN)CC1,0.2

### C10H15NO2 (±0.6 kcal/mol)

isomer,relative enthalpy (kcal/mol)
N#CC[C@@H]1CC[C@@H](CC(=O)O)CC1,0.0
Cc1oc(C(N)=O)cc1C(C)(C)C,10.3
COc1cccc(OCN(C)C)c1,47.7